Calculated conformers (isolated molecules, atoms numbered as in the SMILES, hydrogens last, from a machine-learned potential, ±0.1 kcal/mol)

N/C=C\C=C/[C@@H]1CO1:

| conformer | shape | relative energy (kcal/mol) |
| --- | --- | --- |
| 1 | H9-N1-C2-C3 156°; C2-C3-C4-C5 -178°; C4-C5-C6-C7 -148° | 0.00 |
| 2 | H9-N1-C2-C3 -15°; C2-C3-C4-C5 -46°; C4-C5-C6-C7 -165° | 0.19 |
| 3 | H9-N1-C2-C3 20°; C2-C3-C4-C5 -50°; C4-C5-C6-C7 -176°; hydrogen bond N1-H···O8 2.23 Å | 0.51 |
| 4 | H9-N1-C2-C3 18°; C2-C3-C4-C5 49°; C4-C5-C6-C7 -142° | 0.53 |

N/C=C\C=C\[C@@H]1CO1:

| conformer | shape | relative energy (kcal/mol) |
| --- | --- | --- |
| 1 | H9-N1-C2-C3 -23°; C2-C3-C4-C5 178°; C4-C5-C6-C7 -154° | 0.00 |
| 2 | H9-N1-C2-C3 155°; C2-C3-C4-C5 -179°; C4-C5-C6-C7 67° | 0.33 |
| 3 | H9-N1-C2-C3 -153°; C2-C3-C4-C5 -178°; C4-C5-C6-C7 69° | 0.45 |
| 4 | H9-N1-C2-C3 -23°; C2-C3-C4-C5 -29°; C4-C5-C6-C7 67° | 1.98 |
| 5 | H9-N1-C2-C3 -155°; C2-C3-C4-C5 -27°; C4-C5-C6-C7 -89° | 4.26 |

CC(C)OC(=O)CO:

| conformer | shape | relative energy (kcal/mol) |
| --- | --- | --- |
| 1 | C1-C2-O4-C5 158°; C2-O4-C5-O6 -1°; O4-C5-C7-O8 179°; C5-C7-O8-H18 0°; hydrogen bond O8-H···O6 2.07 Å | 0.00 |
| 2 | C1-C2-O4-C5 155°; C2-O4-C5-O6 0°; O4-C5-C7-O8 17°; C5-C7-O8-H18 -30° | 2.53 |
| 3 | C1-C2-O4-C5 -156°; C2-O4-C5-O6 1°; O4-C5-C7-O8 21°; C5-C7-O8-H18 -33° | 2.55 |
| 4 | C1-C2-O4-C5 64°; C2-O4-C5-O6 1°; O4-C5-C7-O8 23°; C5-C7-O8-H18 -34° | 4.99 |

CC[C@@](C)(c1nc2cccc(NN)c2o1)[C@@H](F)C(N)=O:

| conformer | shape | relative energy (kcal/mol) |
| --- | --- | --- |
| 1 | C1-C2-C3-C4 -64°; C2-C3-C5-N6 56°; C10-C11-N12-N13 24°; C11-N12-N13-H33 33°; C2-C3-C16-F17 54° | 0.00 |
| 2 | C1-C2-C3-C4 -64°; C2-C3-C5-N6 -138°; C10-C11-N12-N13 -23°; C11-N12-N13-H33 -34°; C2-C3-C16-F17 169° | 0.68 |
| 3 | C1-C2-C3-C4 171°; C2-C3-C5-N6 72°; C10-C11-N12-N13 24°; C11-N12-N13-H33 34°; C2-C3-C16-F17 49° | 0.74 |
| 4 | C1-C2-C3-C4 172°; C2-C3-C5-N6 75°; C10-C11-N12-N13 22°; C11-N12-N13-H33 91°; C2-C3-C16-F17 48° | 1.82 |
| 5 | C1-C2-C3-C4 -70°; C2-C3-C5-N6 80°; C10-C11-N12-N13 -24°; C11-N12-N13-H33 83°; C2-C3-C16-F17 54°; hydrogen bond N19-H···N6 2.27 Å | 2.11 |

CC[C@@](C)(c1nc2cccc(NN)c2o1)[C@H](F)C(N)=O:

| conformer | shape | relative energy (kcal/mol) |
| --- | --- | --- |
| 1 | C1-C2-C3-C4 -65°; C2-C3-C5-N6 66°; C10-C11-N12-N13 24°; C11-N12-N13-H33 34°; C2-C3-C16-F17 -172° | 0.00 |
| 2 | C1-C2-C3-C4 -60°; C2-C3-C5-N6 -128°; C10-C11-N12-N13 24°; C11-N12-N13-H33 35°; C2-C3-C16-F17 -48° | 0.01 |
| 3 | C1-C2-C3-C4 -63°; C2-C3-C5-N6 77°; C10-C11-N12-N13 -23°; C11-N12-N13-H33 84°; C2-C3-C16-F17 -46° | 1.11 |
| 4 | C1-C2-C3-C4 -176°; C2-C3-C5-N6 134°; C10-C11-N12-N13 -23°; C11-N12-N13-H33 83°; C2-C3-C16-F17 -73°; hydrogen bond N19-H···N6 2.15 Å | 1.24 |
| 5 | C1-C2-C3-C4 176°; C2-C3-C5-N6 -9°; C10-C11-N12-N13 -24°; C11-N12-N13-H33 84°; C2-C3-C16-F17 56° | 1.57 |

OC[C@@H]1CC[C@@H]1Oc1ccccc1:

| conformer | shape | relative energy (kcal/mol) |
| --- | --- | --- |
| 1 | H14-O1-C2-C3 -61°; O1-C2-C3-C4 172°; C5-C6-O7-C8 71°; C6-O7-C8-C9 5° | 0.00 |
| 2 | H14-O1-C2-C3 68°; O1-C2-C3-C4 48°; C5-C6-O7-C8 177°; C6-O7-C8-C9 5° | 0.05 |
| 3 | H14-O1-C2-C3 -70°; O1-C2-C3-C4 175°; C5-C6-O7-C8 167°; C6-O7-C8-C9 16° | 0.82 |
| 4 | H14-O1-C2-C3 -70°; O1-C2-C3-C4 165°; C5-C6-O7-C8 75°; C6-O7-C8-C9 -178° | 1.49 |
| 5 | H14-O1-C2-C3 -66°; O1-C2-C3-C4 -69°; C5-C6-O7-C8 -179°; C6-O7-C8-C9 1° | 1.98 |